**Calculated enthalpies of homolysis (gas phase, 298.15 K, some bonds left out, from a machine-learned potential, ±0.6 kcal/mol)**

**CC(=O)Nc1cc([Si](C)(C)C)on1**

bond	radicals formed	enthalpy of homolysis (kcal/mol)
C-C	methyl radical, [CH3] + C[Si](C)(C)c1cc(N[C]=O)no1	89.4
C-N	acetyl radical, C[C]=O + C[Si](C)(C)c1cc([NH])no1	86.8
C-N	CC([NH])=O + C[Si](C)(C)c1c[c]no1	115.7
C-Si	CC(=O)Nc1c[c]on1 + C[Si](C)C	112.6
C-Si	CC(=O)Nc1cc([Si](C)C)on1 + methyl radical, [CH3]	92.3
C-H	[CH2]C(=O)Nc1cc([Si](C)(C)C)on1 + hydrogen atom, [H]	98.1
N-H	CC(=O)[N]c1cc([Si](C)(C)C)on1 + hydrogen atom, [H]	102.1
C-H	CC(=O)Nc1[c]c([Si](C)(C)C)on1 + hydrogen atom, [H]	121.5
C-H	[CH2][Si](C)(C)c1cc(NC(C)=O)no1 + hydrogen atom, [H]	101.6

**NCC1CN(Cc2ccccc2)CCO1**

bond	radicals formed	enthalpy of homolysis (kcal/mol)
C-N	amino radical, [NH2] + [CH2]C1CN(Cc2ccccc2)CCO1	87.2
C-C	[CH2]N + [CH]1CN(Cc2ccccc2)CCO1	82.6
C-N	NCC1C[N]CCO1 + benzyl radical, [CH2]c1ccccc1	69.5
C-C	[CH2]N1CCOC(CN)C1 + phenyl radical, [c]1ccccc1	95.9
N-H	[NH]CC1CN(Cc2ccccc2)CCO1 + hydrogen atom, [H]	100.4
C-H	N[CH]C1CN(Cc2ccccc2)CCO1 + hydrogen atom, [H]	92.5
C-H	NC[C]1CN(Cc2ccccc2)CCO1 + hydrogen atom, [H]	96.5
C-H	NCC1[CH]N(Cc2ccccc2)CCO1 + hydrogen atom, [H]	93.0
C-H	NCC1CN([CH]c2ccccc2)CCO1 + hydrogen atom, [H]	85.0
C-H	NCC1CN(Cc2[c]cccc2)CCO1 + hydrogen atom, [H]	112.7
C-H	NCC1CN(Cc2c[c]ccc2)CCO1 + hydrogen atom, [H]	112.6
C-H	NCC1CN(Cc2cc[c]cc2)CCO1 + hydrogen atom, [H]	112.8
C-H	NCC1CN(Cc2ccccc2)[CH]CO1 + hydrogen atom, [H]	93.2
C-H	NCC1CN(Cc2ccccc2)C[CH]O1 + hydrogen atom, [H]	97.7

**O=CC=CC=C[N+](=O)[O-]**

bond	radicals formed	enthalpy of homolysis (kcal/mol)
C-C	formyl radical, [CH]=O + [CH]=CC=C[N+](=O)[O-]	97.1
C-C	[CH]=CC=O + [CH]=C[N+](=O)[O-]	119.4
C-H	O=[C]C=CC=C[N+](=O)[O-] + hydrogen atom, [H]	80.3
C-H	O=C[C]=CC=C[N+](=O)[O-] + hydrogen atom, [H]	113.9
C-H	O=CC=[C]C=C[N+](=O)[O-] + hydrogen atom, [H]	100.7
C-H	O=CC=C[C]=C[N+](=O)[O-] + hydrogen atom, [H]	102.1
C-H	O=CC=CC=[C][N+](=O)[O-] + hydrogen atom, [H]	117.3
C-N	[CH]=CC=CC=O + O=[N+][O-]	70.6

**C=CC1CCN(C(=O)O)C(=O)C1**

bond	radicals formed	enthalpy of homolysis (kcal/mol)
C-C	vinyl radical, [CH]=C + O=C(O)N1CC[CH]CC1=O	98.6
C-N	C=CC1CC[N]C(=O)C1 + O=[C]O	104.8
C-O	C=CC1CCN([C]=O)C(=O)C1 + hydroxyl radical, [OH]	113.4
C-H	[CH]=CC1CCN(C(=O)O)C(=O)C1 + hydrogen atom, [H]	111.1
C-H	C=[C]C1CCN(C(=O)O)C(=O)C1 + hydrogen atom, [H]	108.4
C-H	C=C[C]1CCN(C(=O)O)C(=O)C1 + hydrogen atom, [H]	83.6
C-H	C=CC1[CH]CN(C(=O)O)C(=O)C1 + hydrogen atom, [H]	100.1
C-H	C=CC1C[CH]N(C(=O)O)C(=O)C1 + hydrogen atom, [H]	94.3
O-H	C=CC1CCN(C([O])=O)C(=O)C1 + hydrogen atom, [H]	112.7
C-H	C=CC1[CH]C(=O)N(C(=O)O)CC1 + hydrogen atom, [H]	93.0

**CC(C)N1CCOC(Cl)C1**

bond	radicals formed	enthalpy of homolysis (kcal/mol)
C-C	methyl radical, [CH3] + C[CH]N1CCOC(Cl)C1	83.3
C-N	isopropyl radical, C[CH]C + ClC1C[N]CCO1	79.4
C-Cl	CC(C)N1C[CH]OCC1 + chlorine atom, [Cl]	84.7
C-H	[CH2]C(C)N1CCOC(Cl)C1 + hydrogen atom, [H]	101.4
C-H	C[C](C)N1CCOC(Cl)C1 + hydrogen atom, [H]	92.2
C-H	CC(C)N1[CH]COC(Cl)C1 + hydrogen atom, [H]	91.9
C-H	CC(C)N1C[CH]OC(Cl)C1 + hydrogen atom, [H]	99.4
C-H	CC(C)N1CCO[C](Cl)C1 + hydrogen atom, [H]	96.8

**COc1nc(C(N)=O)cc([N+](=O)[O-])n1**

bond	radicals formed	enthalpy of homolysis (kcal/mol)
C-O	methyl radical, [CH3] + NC(=O)c1cc([N+](=O)[O-])nc([O])n1	83.1
C-O	methoxy radical, C[O] + NC(=O)c1cc([N+](=O)[O-])n[c]n1	110.5
C-C	COc1n[c]cc([N+](=O)[O-])n1 + N[C]=O	98.7
C-H	[CH2]Oc1nc(C(N)=O)cc([N+](=O)[O-])n1 + hydrogen atom, [H]	99.8
N-H	COc1nc(C([NH])=O)cc([N+](=O)[O-])n1 + hydrogen atom, [H]	117.7
C-H	COc1nc(C(N)=O)[c]c([N+](=O)[O-])n1 + hydrogen atom, [H]	120.5
C-N	COc1n[c]cc(C(N)=O)n1 + O=[N+][O-]	63.9

**c1nc2c(o1)CNCC2**

bond	radicals formed	enthalpy of homolysis (kcal/mol)
C-H	[c]1nc2c(o1)CNCC2 + hydrogen atom, [H]	118.4
C-H	[CH]1NCCc2ncoc21 + hydrogen atom, [H]	80.4
N-H	c1nc2c(o1)C[N]CC2 + hydrogen atom, [H]	96.2
C-H	[CH]1Cc2ncoc2CN1 + hydrogen atom, [H]	93.1
C-H	[CH]1CNCc2ocnc21 + hydrogen atom, [H]	89.6

**O=C1CC(=O)N(c2ccccc2)C(=O)N1**

bond	radicals formed	enthalpy of homolysis (kcal/mol)
C-N	O=C1CC(=O)NC(=O)[N]1 + phenyl radical, [c]1ccccc1	115.0
C-H	O=C1[CH]C(=O)N(c2ccccc2)C(=O)N1 + hydrogen atom, [H]	91.5
C-H	O=C1CC(=O)N(c2[c]cccc2)C(=O)N1 + hydrogen atom, [H]	114.3
C-H	O=C1CC(=O)N(c2c[c]ccc2)C(=O)N1 + hydrogen atom, [H]	113.3
C-H	O=C1CC(=O)N(c2cc[c]cc2)C(=O)N1 + hydrogen atom, [H]	113.3
N-H	O=C1CC(=O)N(c2ccccc2)C(=O)[N]1 + hydrogen atom, [H]	118.8